# Conformers of C[C@H](N)C(=O)NCS(C)(=O)=O (calculated, isolated molecules, atoms numbered as in the SMILES, hydrogens last, machine-learned potential, ±0.4 kJ/mol)

conformer: shape | relative energy (kJ/mol)
1: C1-C2-N3-H16 40°; C1-C2-C4-O5 -75°; C2-C4-N6-C7 -173°; C4-N6-C7-S8 94°; N6-C7-S8-C9 -68° | 0.0
2: C1-C2-N3-H16 40°; C1-C2-C4-O5 -77°; C2-C4-N6-C7 178°; C4-N6-C7-S8 -93°; N6-C7-S8-C9 74° | 0.3
3: C1-C2-N3-H16 -39°; C1-C2-C4-O5 -38°; C2-C4-N6-C7 -180°; C4-N6-C7-S8 96°; N6-C7-S8-C9 -70° | 1.6
4: C1-C2-N3-H16 -36°; C1-C2-C4-O5 -42°; C2-C4-N6-C7 175°; C4-N6-C7-S8 -96°; N6-C7-S8-C9 68° | 2.4
5: C1-C2-N3-H16 174°; C1-C2-C4-O5 89°; C2-C4-N6-C7 168°; C4-N6-C7-S8 -94°; N6-C7-S8-C9 73° | 9.5